## Tautomers, calculated (isolated molecules, 298.15 K, from a machine-learned potential, ±2 kJ/mol)

tautomer A,tautomer B,ΔH (A to B) (kJ/mol),ΔG (A to B) (kJ/mol)
CS(=O)(=O)CNC(=O)NCCN,CS(=O)(=O)CN=C(O)NCCN,65,61
CS(=O)(=O)CNC(=O)NCCN,CS(=O)(=O)CNC(O)=NCCN,61,60
CP(C)C1C(=O)NC(=O)C1C(=O)O,CP(C)C1C(O)=NC(O)=C1C(=O)O,84,85
CP(C)C1C(=O)NC(=O)C1C(=O)O,CP(C)C1C(O)=NC(=O)C1=C(O)O,99,101
CP(C)C1C(=O)NC(=O)C1C(=O)O,CP(C)C1C(=O)NC(=O)C1=C(O)O,33,35
CP(C)C1C(=O)NC(=O)C1C(=O)O,CP(C)C1C(O)=NC(=O)C1C(=O)O,66,67